Calculated positions (Å) and forces (kJ/mol/Å, ±0.9), a distorted molecule. Atoms in the order of the SMILES, hydrogens last

C=C[C@@H](C[C@H](C=C)c1ccccc1)C(C)=O:

Energy above the relaxed shape: 719.8 kJ/mol

34
positions, forces
C -3.032 1.373 1.552 -273.7 -40.4 -45.1
C -2.671 0.040 1.361 837.7 1423.0 -896.5
C -1.367 -0.269 0.415 -503.2 195.9 -144.6
C -0.381 -0.955 1.183 369.8 400.5 32.0
C 0.894 -1.278 0.296 -67.9 237.0 433.5
C 1.873 -1.901 1.247 355.6 100.5 -1016.2
C 1.886 -2.051 2.453 408.3 -317.2 878.2
C 1.375 -0.012 -0.401 -140.0 -412.6 -198.6
C 1.930 0.975 0.251 197.2 533.9 134.7
C 2.330 2.188 -0.303 60.3 -14.3 -445.9
C 2.323 2.266 -1.875 47.0 29.2 576.5
C 1.866 1.208 -2.527 -210.9 -287.1 313.4
C 1.287 0.091 -1.750 -15.4 -61.6 -344.9
C -2.024 -1.032 -0.878 121.5 519.7 153.6
C -2.606 -0.121 -2.004 1009.4 -947.8 -497.5
O -2.019 -2.188 -0.884 -22.9 -456.8 -45.8
H -4.104 1.570 2.084 273.9 -47.3 -80.8
H -2.708 2.332 0.975 -1.0 -215.7 102.7
H -3.046 -0.586 1.812 -658.3 -1113.3 762.2
H -0.995 0.726 0.052 -40.2 -77.6 34.6
H -0.162 -0.165 2.068 20.1 -155.1 -179.2
H -0.710 -1.733 1.713 -130.4 -344.0 148.9
H 0.545 -2.001 -0.312 -75.4 -210.6 -260.0
H 2.892 -2.175 0.736 -186.3 45.0 53.9
H 2.909 -2.551 2.973 -291.4 138.3 -127.7
H 1.110 -1.908 3.106 -169.3 55.6 148.7
H 2.016 0.964 1.271 18.3 -43.9 249.4
H 2.818 3.029 0.212 -51.9 -70.9 4.2
H 2.730 3.104 -2.349 41.3 112.4 -54.9
H 1.755 1.228 -3.531 -13.9 -23.7 -295.9
H 0.781 -0.784 -2.300 91.4 145.6 60.5
H -1.613 0.413 -2.366 -198.4 -109.3 9.6
H -3.057 0.489 -1.563 -764.0 897.3 561.5
H -3.002 -0.896 -2.670 -37.5 115.4 -24.6